## Conformers (computed, isolated molecules, atoms numbered as in the SMILES, hydrogens last, ±0.4 kJ/mol)

### C[C@H]([C@H]1CCCC[C@@H](O)C1)[C@H]1CCOc2nnccc21

conformer: shape, ΔE (kJ/mol)
1: C1-C2-C3-C4 -69°; C7-C8-O9-H35 -178°; C1-C2-C11-C12 178°, 0.00
2: C1-C2-C3-C4 -37°; C7-C8-O9-H35 179°; C1-C2-C11-C12 69°, 7.94
3: C1-C2-C3-C4 76°; C7-C8-O9-H35 -54°; C1-C2-C11-C12 -73°, 9.59
4: C1-C2-C3-C4 -73°; C7-C8-O9-H35 54°; C1-C2-C11-C12 45°, 11.04
5: C1-C2-C3-C4 46°; C7-C8-O9-H35 -175°; C1-C2-C11-C12 70°, 11.51

### C[C@H]([C@H]1CCCC[C@@H](O)C1)[C@@H]1CCOc2nnccc21

1: C1-C2-C3-C4 58°; C7-C8-O9-H35 -52°; C1-C2-C11-C12 65°, 0.00
2: C1-C2-C3-C4 56°; C7-C8-O9-H35 -50°; C1-C2-C11-C12 64°, 2.67
3: C1-C2-C3-C4 -53°; C7-C8-O9-H35 61°; C1-C2-C11-C12 -54°, 2.91
4: C1-C2-C3-C4 180°; C7-C8-O9-H35 -56°; C1-C2-C11-C12 66°, 5.05
5: C1-C2-C3-C4 57°; C7-C8-O9-H35 49°; C1-C2-C11-C12 64°, 5.11

### C[C@H]([C@@H]1CCCC[C@H](O)C1)[C@H]1CCOc2nnccc21

1: C1-C2-C3-C4 88°; C7-C8-O9-H35 -53°; C1-C2-C11-C12 68°, 0.00
2: C1-C2-C3-C4 74°; C7-C8-O9-H35 179°; C1-C2-C11-C12 175°, 1.59
3: C1-C2-C3-C4 95°; C7-C8-O9-H35 50°; C1-C2-C11-C12 69°, 3.40
4: C1-C2-C3-C4 -174°; C7-C8-O9-H35 171°; C1-C2-C11-C12 74°, 9.76
5: C1-C2-C3-C4 -83°; C7-C8-O9-H35 56°; C1-C2-C11-C12 -178°, 11.26

### NS(=O)(=O)[C@]1([N+](=O)[O-])C[C@@H](O)NC[C@]1(F)C(=O)Cc1nn[nH]n1

1: H24-N1-S2-O3 -177°; N1-S2-C5-N6 -55°; S2-C5-N6-O7 -103°; C9-C10-O11-H29 -178°; C13-C14-C16-O17 -62°; S2 on C5 axial; N6 on C5 equatorial; O11 on C10 equatorial; F15 on C14 axial; C16 on C14 equatorial; hydrogen bond N1-H···O17 1.95 Å, 0.00
2: H24-N1-S2-O3 -177°; N1-S2-C5-N6 -57°; S2-C5-N6-O7 75°; C9-C10-O11-H29 -178°; C13-C14-C16-O17 -60°; S2 on C5 axial; N6 on C5 equatorial; O11 on C10 equatorial; F15 on C14 axial; C16 on C14 equatorial; hydrogen bond N1-H···O17 1.95 Å, 0.46
3: H24-N1-S2-O3 -175°; N1-S2-C5-N6 -55°; S2-C5-N6-O7 77°; C9-C10-O11-H29 69°; C13-C14-C16-O17 -62°; S2 on C5 axial; N6 on C5 equatorial; O11 on C10 equatorial; F15 on C14 axial; C16 on C14 equatorial; hydrogen bond N1-H···O17 1.95 Å, 7.59
4: H24-N1-S2-O3 -132°; N1-S2-C5-N6 74°; S2-C5-N6-O7 91°; C9-C10-O11-H29 175°; C13-C14-C16-O17 -58°; S2 on C5 axial; N6 on C5 equatorial; O11 on C10 equatorial; F15 on C14 axial; C16 on C14 equatorial, 24.07

### C#Cc1c[nH]cc1OC(=O)[C@](S)(C=O)Oc1ccccc1/C=N/O

1: C6-C7-O8-C9 5°; C7-O8-C9-O10 -6°; O8-C9-C11-S12 -172°; C9-C11-S12-H29 -9°; C9-C11-C13-O14 -126°, 0.00
2: C6-C7-O8-C9 -3°; C7-O8-C9-O10 6°; O8-C9-C11-S12 -54°; C9-C11-S12-H29 -135°; C9-C11-C13-O14 123°, 3.61
3: C6-C7-O8-C9 37°; C7-O8-C9-O10 -10°; O8-C9-C11-S12 115°; C9-C11-S12-H29 41°; C9-C11-C13-O14 -127°, 5.78
4: C6-C7-O8-C9 9°; C7-O8-C9-O10 -10°; O8-C9-C11-S12 146°; C9-C11-S12-H29 -174°; C9-C11-C13-O14 -135°, 6.69
5: C6-C7-O8-C9 121°; C7-O8-C9-O10 -3°; O8-C9-C11-S12 -153°; C9-C11-S12-H29 -18°; C9-C11-C13-O14 -128°, 8.22

### C#Cc1c[nH]cc1OC(=O)[C@](S)(C=O)Oc1ccccc1/C=N\O

1: C6-C7-O8-C9 22°; C7-O8-C9-O10 -8°; O8-C9-C11-S12 -161°; C9-C11-S12-H29 -17°; C9-C11-C13-O14 -129°, 0.00
2: C6-C7-O8-C9 113°; C7-O8-C9-O10 1°; O8-C9-C11-S12 -57°; C9-C11-S12-H29 -167°; C9-C11-C13-O14 -137°, 3.01
3: C6-C7-O8-C9 -78°; C7-O8-C9-O10 6°; O8-C9-C11-S12 -69°; C9-C11-S12-H29 61°; C9-C11-C13-O14 110°, 3.06
4: C6-C7-O8-C9 -17°; C7-O8-C9-O10 -1°; O8-C9-C11-S12 -175°; C9-C11-S12-H29 -41°; C9-C11-C13-O14 29°, 3.68
5: C6-C7-O8-C9 109°; C7-O8-C9-O10 -7°; O8-C9-C11-S12 -77°; C9-C11-S12-H29 45°; C9-C11-C13-O14 -122°, 8.55